Vibrations, calculated (isolated molecules, harmonic)

O=C(Cc1n[nH]c(OC(F)(F)F)n1)C1CSC1, C8H8F3N3O2S

Harmonic vibrations (cm^-1): 14, 31, 39, 54, 64, 77, 89, 124, 175, 233, 277, 285, 324, 359, 399, 407, 450, 498, 508, 549, 573, 620, 626, 699, 709, 720, 726, 734, 800, 844, 847, 866, 919, 940, 975, 988, 1015, 1040, 1078, 1092, 1112, 1147, 1188, 1212, 1220, 1230, 1242, 1273, 1281, 1299, 1303, 1325, 1377, 1412, 1452, 1482, 1502, 1514, 1574, 1612, 1774, 3064, 3072, 3075, 3091, 3139, 3139, 3157, 3678
Zero-point energy: 108.2 kcal/mol
Entropy at 298.15 K (vibrations below 60 cm^-1 counted as 60): 535.4 J/(mol K)
Rotational constants (GHz): 0.669, 0.248, 0.219

N=C(Cc1ccc(F)cc1)OCCCl, C10H11ClFNO

Harmonic vibrations (cm^-1): 18, 20, 48, 57, 79, 151, 182, 240, 269, 302, 364, 396, 420, 423, 466, 509, 545, 563, 646, 659, 700, 733, 785, 832, 840, 850, 869, 885, 919, 954, 961, 978, 980, 1036, 1041, 1091, 1113, 1137, 1178, 1202, 1232, 1234, 1268, 1295, 1316, 1320, 1339, 1344, 1400, 1438, 1450, 1474, 1483, 1486, 1556, 1644, 1662, 1709, 3056, 3070, 3101, 3102, 3139, 3179, 3183, 3184, 3218, 3218, 3510
Zero-point energy: 123.0 kcal/mol
Entropy at 298.15 K (vibrations below 60 cm^-1 counted as 60): 486.4 J/(mol K)
Rotational constants (GHz): 1.721, 0.215, 0.206

OCCCCc1cccc2ccccc12, C14H16O

Harmonic vibrations (cm^-1): 33, 44, 75, 87, 164, 183, 209, 236, 281, 285, 307, 352, 432, 437, 474, 499, 517, 539, 564, 608, 654, 723, 732, 747, 791, 804, 812, 839, 872, 882, 891, 919, 969, 977, 988, 1000, 1005, 1032, 1052, 1076, 1095, 1106, 1117, 1158, 1166, 1184, 1186, 1198, 1234, 1263, 1286, 1296, 1316, 1340, 1375, 1385, 1389, 1406, 1410, 1425, 1432, 1475, 1485, 1494, 1498, 1508, 1525, 1554, 1629, 1641, 1671, 3013, 3029, 3036, 3046, 3057, 3078, 3100, 3108, 3167, 3173, 3178, 3184, 3195, 3198, 3205, 3836
Zero-point energy: 167.2 kcal/mol
Entropy at 298.15 K (vibrations below 60 cm^-1 counted as 60): 478.2 J/(mol K)
Rotational constants (GHz): 0.962, 0.408, 0.297

COC[C@H](C)[C@H]1C[C@@H](SC#N)[C@@H]1Cl, C9H14ClNOS

Harmonic vibrations (cm^-1): 33, 41, 54, 70, 114, 124, 142, 147, 180, 225, 231, 262, 269, 297, 348, 391, 401, 406, 459, 512, 524, 547, 691, 735, 776, 892, 915, 957, 964, 968, 997, 1011, 1049, 1096, 1112, 1132, 1153, 1163, 1182, 1197, 1213, 1233, 1238, 1243, 1249, 1273, 1296, 1323, 1330, 1346, 1414, 1420, 1428, 1482, 1493, 1500, 1507, 1507, 1509, 1525, 2203, 2961, 2997, 3001, 3030, 3034, 3052, 3055, 3067, 3096, 3105, 3119, 3126, 3143, 3144
Zero-point energy: 137.9 kcal/mol
Entropy at 298.15 K (vibrations below 60 cm^-1 counted as 60): 516.7 J/(mol K)
Rotational constants (GHz): 0.795, 0.411, 0.363

O=CCNC(=O)CC1CC1, C7H11NO2

Harmonic vibrations (cm^-1): 14, 45, 63, 106, 148, 186, 229, 271, 328, 362, 415, 488, 633, 694, 729, 761, 780, 821, 852, 902, 922, 959, 1009, 1015, 1051, 1077, 1096, 1109, 1145, 1191, 1202, 1220, 1239, 1246, 1285, 1322, 1384, 1413, 1424, 1473, 1481, 1487, 1520, 1547, 1738, 1781, 2973, 3026, 3043, 3050, 3099, 3140, 3146, 3184, 3228, 3241, 3629
Zero-point energy: 110.0 kcal/mol
Entropy at 298.15 K (vibrations below 60 cm^-1 counted as 60): 431.5 J/(mol K)
Rotational constants (GHz): 2.415, 0.660, 0.565

COCNC(=O)OCC1CC1, C7H13NO3

Harmonic vibrations (cm^-1): 27, 44, 66, 89, 101, 138, 166, 213, 252, 288, 341, 387, 405, 488, 514, 617, 717, 782, 793, 826, 850, 920, 942, 946, 977, 1030, 1048, 1057, 1081, 1113, 1137, 1172, 1177, 1185, 1202, 1210, 1227, 1232, 1272, 1294, 1351, 1375, 1431, 1452, 1476, 1481, 1498, 1500, 1513, 1516, 1524, 1558, 1791, 3019, 3055, 3065, 3083, 3110, 3139, 3148, 3149, 3152, 3177, 3234, 3247, 3650
Zero-point energy: 128.7 kcal/mol
Entropy at 298.15 K (vibrations below 60 cm^-1 counted as 60): 460.6 J/(mol K)
Rotational constants (GHz): 3.334, 0.413, 0.404